Electron affinities of radicals (computed, isolated molecules, 298.15 K, ±0.8 kcal/mol)

radical: anion; electron affinity (kcal/mol)
- C[Si](C)(C)NC(=O)C(=CN[O])c1onnc1C(=O)COC(F)(F)F: C[Si](C)(C)NC(=O)C(=CN[O-])c1onnc1C(=O)COC(F)(F)F; 70.7
- C[Si](C)(C)NC(=O)C(=C[N]O)c1onnc1C(=O)COC(F)(F)F: C[Si](C)(C)NC(=O)C(=C[N-]O)c1onnc1C(=O)COC(F)(F)F; 76.4
- C[Si](C)(C)[N]C(=O)C(=CNO)c1onnc1C(=O)COC(F)(F)F: C[Si](C)(C)[N-]C(=O)C(=CNO)c1onnc1C(=O)COC(F)(F)F; 88.6